**Bonds broken and formed, computed (isolated molecules, 298.15 K, bond dissociation enthalpies in kJ/mol, ±1.9 kJ/mol)**

CC1CCO1 + S (hydrogen sulfide) -> CS (methanethiol) + C1COC1: ΔH 43 kJ/mol
  broken: C-C in CC1CCO1 371, S-H in S (hydrogen sulfide) 380
  formed: C-S in CS (methanethiol) 311, C-H in C1COC1 397

COC(=O)C1CCO1 + Cl (hydrogen chloride) -> ClC1CCO1 + COC=O (methyl formate): ΔH 28 kJ/mol
  broken: C-C in COC(=O)C1CCO1 366, Cl-H in Cl (hydrogen chloride) 431
  formed: C-Cl in ClC1CCO1 353, C-H in COC=O (methyl formate) 416